**Bond lengths and angles, computed (isolated molecules, atoms numbered as in the SMILES, hydrogens last)**

**CC(C)[C@H](C=O)/C=C\C(F)(F)F**

bond	length (Å)
C1-C2	1.524
C2-C3	1.524
C2-C4	1.531
C4-C5	1.523
C5=O6	1.205
C4-C7	1.504
C7=C8	1.333
C8-C9	1.496
C9-F10	1.343
C9-F11	1.335
C9-F12	1.341

angle	value (degrees)
C1-C2-C3	110.2
C1-C2-C4	110.6
C3-C2-C4	110.5
C2-C4-C5	113.0
C2-C4-C7	112.2
C5-C4-C7	104.9
C4-C5-O6	124.1
C4-C7-C8	127.1
C7-C8-C9	123.7
C8-C9-F10	112.6
C8-C9-F11	110.7
C8-C9-F12	112.5
F10-C9-F11	107.1
F10-C9-F12	106.4

**CC(C)[C@H](C=O)/C=C/CC#N**

bond	length (Å)
C1-C2	1.524
C2-C3	1.523
C2-C4	1.540
C4-C5	1.512
C5=O6	1.206
C4-C7	1.501
C7=C8	1.331
C8-C9	1.505
C9-C10	1.462
C10#N11	1.156

angle	value (degrees)
C1-C2-C3	110.6
C1-C2-C4	110.7
C3-C2-C4	110.9
C2-C4-C5	109.6
C2-C4-C7	111.9
C5-C4-C7	107.7
C4-C5-O6	124.6
C4-C7-C8	123.7
C7-C8-C9	125.2
C8-C9-C10	113.2
C9-C10-N11	178.7

**CC(C)[C@H](C=O)/C=C\CC#N**

bond	length (Å)
C1-C2	1.522
C2-C3	1.525
C2-C4	1.551
C4-C5	1.512
C5=O6	1.205
C4-C7	1.496
C7=C8	1.333
C8-C9	1.506
C9-C10	1.466
C10#N11	1.156

angle	value (degrees)
C1-C2-C3	110.9
C1-C2-C4	111.2
C3-C2-C4	111.7
C2-C4-C5	107.9
C2-C4-C7	113.6
C5-C4-C7	111.4
C4-C5-O6	125.4
C4-C7-C8	127.1
C7-C8-C9	126.1
C8-C9-C10	111.4
C9-C10-N11	179.0

**CC(C)[C@H](C=O)/C=C/F**

bond	length (Å)
C1-C2	1.524
C2-C3	1.524
C2-C4	1.531
C4-C5	1.519
C5=O6	1.205
C4-C7	1.503
C7=C8	1.325
C8-F9	1.341

angle	value (degrees)
C1-C2-C3	110.2
C1-C2-C4	110.7
C3-C2-C4	110.8
C2-C4-C5	113.1
C2-C4-C7	113.4
C5-C4-C7	105.3
C4-C5-O6	124.7
C4-C7-C8	122.6
C7-C8-F9	121.7

**CC(C)[C@H](C=O)/C=C\F**

bond	length (Å)
C1-C2	1.522
C2-C3	1.524
C2-C4	1.550
C4-C5	1.510
C5=O6	1.206
C4-C7	1.494
C7=C8	1.324
C8-F9	1.347

angle	value (degrees)
C1-C2-C3	111.0
C1-C2-C4	110.9
C3-C2-C4	111.8
C2-C4-C5	108.1
C2-C4-C7	113.9
C5-C4-C7	111.5
C4-C5-O6	125.4
C4-C7-C8	124.4
C7-C8-F9	121.8